# Calculated heats of reaction (isolated molecules, 298.15 K, ±0.03 eV)

reaction: ΔH (eV) | Gibbs energy of reaction (eV)
CS(=O)CC(=O)SCCC(=O)O + water, O ⇌ CSCC(=O)SCCC(=O)O + hydrogen peroxide, OO: 2.172 | 2.104